Isomers, calculated (gas phase, 298.15 K, from a machine-learned potential, ±1 kJ/mol)

**C8H9F4NO**

isomer: relative enthalpy (kJ/mol)
N#C[C@@H]1CC[C@H](F)[C@@H](OC(F)(F)F)C1: 0.0
N#C[C@@H]1CC[C@@H](F)[C@@H](OC(F)(F)F)C1: 0.9
N#C[C@@H]1CC[C@@H](F)[C@H](OC(F)(F)F)C1: 4.5
N#C[C@@H]1CC[C@H](F)[C@H](OC(F)(F)F)C1: 4.9

**C12H21F**

F[C@@H]1CCC[C@@H]2CCCC[C@H]2CC1: 0.0
F[C@@H]1CCC[C@H]2CCCC[C@@H]2CC1: 1.7
F[C@@H]1CCC[C@@H]2CCCC[C@@H]2CC1: 6.6
F[C@@H]1CCC[C@H]2CCCC[C@H]2CC1: 9.8

**C14H19N3O2**

CC(=O)N[C@@H]1C[C@@H](C)[C@@H]1/C=C\n1ncc2c1OCC2: 0.0
CC(=O)N[C@@H]1C[C@H](C)[C@@H]1/C=C\n1ncc2c1OCC2: 1.9
CC(=O)N[C@@H]1C[C@@H](C)[C@@H]1/C=C/n1ncc2c1OCC2: 7.6

**C4H10N2OS**

CO/C(CS)=N/CN: 0.0
CO/C(CS)=N\CN: 14.0